Conformers (calculated, gas phase, atoms numbered as in the SMILES, hydrogens last, ±0.1 kcal/mol)

C/C=C\C=N/Cc1ccccc1

conformer: shape | relative energy (kcal/mol)
- 1: C2-C3-C4-N5 -177°; C4-N5-C6-C7 174°; N5-C6-C7-C8 19° | 0.00
- 2: C2-C3-C4-N5 -175°; C4-N5-C6-C7 -81°; N5-C6-C7-C8 -34° | 0.15
- 3: C2-C3-C4-N5 178°; C4-N5-C6-C7 81°; N5-C6-C7-C8 -146° | 0.15
- 4: C2-C3-C4-N5 -63°; C4-N5-C6-C7 125°; N5-C6-C7-C8 23° | 1.39

C/C=C\C=N\Cc1ccccc1

- 1: C2-C3-C4-N5 180°; C4-N5-C6-C7 -122°; N5-C6-C7-C8 -47° | 0.00
- 2: C2-C3-C4-N5 179°; C4-N5-C6-C7 123°; N5-C6-C7-C8 -179° | 0.09
- 3: C2-C3-C4-N5 179°; C4-N5-C6-C7 118°; N5-C6-C7-C8 140° | 0.18
- 4: C2-C3-C4-N5 -23°; C4-N5-C6-C7 -123°; N5-C6-C7-C8 131° | 2.01
- 5: C2-C3-C4-N5 180°; C4-N5-C6-C7 180°; N5-C6-C7-C8 -89° | 2.53

C/C=C\C=N/[Si](C)(C)C

- 1: C2-C3-C4-N5 -180°; C4-N5-Si6-C7 -180° | 0.00
- 2: C2-C3-C4-N5 -179°; C4-N5-Si6-C7 -67° | 0.04
- 3: C2-C3-C4-N5 178°; C4-N5-Si6-C7 -46° | 0.15

CC/C=C/C=N

- 1: C1-C2-C3-C4 0°; C3-C4-C5-N6 -180° | 0.00
- 2: C1-C2-C3-C4 -119°; C3-C4-C5-N6 180° | 0.04
- 3: C1-C2-C3-C4 0°; C3-C4-C5-N6 180° | 0.70
- 4: C1-C2-C3-C4 -118°; C3-C4-C5-N6 -180° | 0.75
- 5: C1-C2-C3-C4 -119°; C3-C4-C5-N6 3° | 2.74

CC/C=C\C=N

- 1: C1-C2-C3-C4 -118°; C3-C4-C5-N6 180° | 0.00
- 2: C1-C2-C3-C4 -93°; C3-C4-C5-N6 20° | 1.87
- 3: C1-C2-C3-C4 146°; C3-C4-C5-N6 20° | 2.24
- 4: C1-C2-C3-C4 124°; C3-C4-C5-N6 5° | 2.50
- 5: C1-C2-C3-C4 -109°; C3-C4-C5-N6 43° | 2.97

CC/C=C/C=N/C#N

- 1: C1-C2-C3-C4 0°; C3-C4-C5-N6 180° | 0.00
- 2: C1-C2-C3-C4 -119°; C3-C4-C5-N6 -180° | 0.15
- 3: C1-C2-C3-C4 0°; C3-C4-C5-N6 0° | 2.60